Computed conformers (gas phase, atoms numbered as in the SMILES, hydrogens last, ±0.1 kcal/mol)

COC(=O)[C@H]1CC[C@H]2N[C@@H](C(F)(F)F)C[C@@H]2C1

conformer,shape,energy above the lowest (kcal/mol)
1,C1-O2-C3-O4 0°; O2-C3-C5-C6 -177°; N9-C10-C11-F12 66°; C3 on C5 axial; N9 on C8 equatorial; C15 on C16 equatorial,0.00
2,C1-O2-C3-O4 -1°; O2-C3-C5-C6 47°; N9-C10-C11-F12 -175°; C3 on C5 axial; N9 on C8 equatorial; C15 on C16 equatorial,0.31

COC(=O)[C@H]1CC[C@H]2NCSCC[C@H]2C1

conformer,shape,energy above the lowest (kcal/mol)
1,C1-O2-C3-O4 1°; O2-C3-C5-C6 80°; C3 on C5 equatorial; N9 on C8 axial; C13 on C14 equatorial,0.00
2,C1-O2-C3-O4 -2°; O2-C3-C5-C6 177°; C3 on C5 axial; N9 on C8 equatorial; C13 on C14 axial,0.21
3,C1-O2-C3-O4 -1°; O2-C3-C5-C6 164°; C3 on C5 equatorial; N9 on C8 axial; C13 on C14 equatorial,0.23
4,C1-O2-C3-O4 0°; O2-C3-C5-C6 164°; C3 on C5 equatorial; N9 on C8 axial; C13 on C14 equatorial,0.25
5,C1-O2-C3-O4 -1°; O2-C3-C5-C6 164°; C3 on C5 equatorial; N9 on C8 axial; C13 on C14 equatorial,1.39

COC(=O)[C@H]1CC[C@H]2NCSCC[C@@H]2C1

conformer,shape,energy above the lowest (kcal/mol)
1,C1-O2-C3-O4 1°; O2-C3-C5-C6 83°,0.00
2,C1-O2-C3-O4 -1°; O2-C3-C5-C6 168°,0.37
3,C1-O2-C3-O4 1°; O2-C3-C5-C6 59°,0.55
4,C1-O2-C3-O4 1°; O2-C3-C5-C6 63°,0.55
5,C1-O2-C3-O4 0°; O2-C3-C5-C6 -78°,1.50

COC(=O)[C@H]1CC[C@@H]2NCSCC[C@@H]2C1

conformer,shape,energy above the lowest (kcal/mol)
1,C1-O2-C3-O4 -1°; O2-C3-C5-C6 161°; C3 on C5 equatorial; N9 on C8 equatorial; C13 on C14 axial,0.00
2,C1-O2-C3-O4 1°; O2-C3-C5-C6 81°; C3 on C5 equatorial; N9 on C8 equatorial; C13 on C14 axial,0.13
3,C1-O2-C3-O4 0°; O2-C3-C5-C6 -61°; C3 on C5 equatorial; N9 on C8 equatorial; C13 on C14 axial,0.73
4,C1-O2-C3-O4 1°; O2-C3-C5-C6 -57°; C3 on C5 equatorial; N9 on C8 equatorial; C13 on C14 axial,1.22

COC(=O)[C@H]1CC[C@H]2O[C@]2(SC)C[C@@H]1O

conformer,shape,energy above the lowest (kcal/mol)
1,C1-O2-C3-O4 1°; O2-C3-C5-C6 76°; O9-C10-S11-C12 -64°; C13-C14-O15-H31 160°; hydrogen bond O15-H···O4 2.14 Å,0.00
2,C1-O2-C3-O4 -1°; O2-C3-C5-C6 -94°; O9-C10-S11-C12 -65°; C13-C14-O15-H31 157°,1.98
3,C1-O2-C3-O4 3°; O2-C3-C5-C6 -64°; O9-C10-S11-C12 -65°; C13-C14-O15-H31 -67°,2.43

COC(=O)[C@H]1CC[C@H]2O[C@@]2(SC)C[C@H]1O

conformer,shape,energy above the lowest (kcal/mol)
1,C1-O2-C3-O4 -2°; O2-C3-C5-C6 173°; O9-C10-S11-C12 70°; C13-C14-O15-H31 55°; hydrogen bond O15-H···O9 1.98 Å,0.00
2,C1-O2-C3-O4 2°; O2-C3-C5-C6 -13°; O9-C10-S11-C12 70°; C13-C14-O15-H31 54°; hydrogen bond O15-H···O9 1.97 Å,0.63
3,C1-O2-C3-O4 -2°; O2-C3-C5-C6 175°; O9-C10-S11-C12 -156°; C13-C14-O15-H31 54°; hydrogen bond O15-H···O9 2.01 Å,2.40